**Reaction enthalpies from bond strengths, computed (gas phase, 298.15 K, bond dissociation enthalpies in kcal/mol, ±0.5 kcal/mol)**

CCOC1(F)CC1 + chloromethane, CCl → methane, C + CC(Cl)OC1(F)CC1; broken H-C in CCOC1(F)CC1 97.0, C-Cl in chloromethane, CCl 83.6; formed H-C in methane, C 104.7, C-Cl in CC(Cl)OC1(F)CC1 84.3; ΔH 180.6 - 189.0 = -8.4 kcal/mol